Reaction thermochemistry, computed (gas phase, 298.15 K, machine-learned potential, ±4 kJ/mol)

reaction,reaction enthalpy (kJ/mol),Gibbs energy of reaction (kJ/mol)
FC(F)(F)c1cccc(Cc2ccccc2)n1 + O[N+](=O)[O-] = O=[N+]([O-])c1cc(Cc2ccccc2)nc(C(F)(F)F)c1 + O,-112.1,-105.2
FC(F)(F)c1cccc(Cc2ccccc2)n1 + ClCl = FC(F)(F)c1cccc(Cc2ccccc2Cl)n1 + Cl,-126.0,-122.1